Electron affinities of radicals (calculated, gas phase, 298.15 K, machine-learned potential, ±0.6 kcal/mol)

radical	anion	electron affinity (kcal/mol)
O=C([CH]C1CC1)Nc1ccccc1	O=C([CH-]C1CC1)Nc1ccccc1	41.5
O=C(CC1CC1)[N]c1ccccc1	O=C(CC1CC1)[N-]c1ccccc1	62.1